# Geometry, calculated (isolated molecules, Å, at the energy minimum)

26
C6H14O4S2
C 0.7330 -0.7787 -1.1780
H 1.3671 -1.5105 -1.6813
C 1.8139 -0.6969 1.1326
S -1.3221 1.0438 -1.6905
C -2.4986 -0.1493 -1.1392
H -0.2781 1.4504 1.6802
O -0.9250 1.8233 -0.5461
H 2.0655 -1.7506 0.9959
C 1.5773 0.0266 -0.1879
H 1.1083 0.9898 0.0018
H -0.3154 -0.5194 -3.0721
S 0.4106 -0.7460 2.2289
H -0.0254 -1.3464 -0.6426
C 0.0596 0.9464 2.5824
H -2.1104 -0.6761 -0.2709
H -2.7356 -0.8220 -1.9591
O -1.8552 1.7123 -2.8409
H -0.7381 0.9162 3.3215
H 2.5507 0.2398 -0.6330
O 0.8455 -1.3823 3.4375
O -0.7200 -1.2860 1.5180
C 0.0692 0.0804 -2.2476
H -3.3778 0.4311 -0.8676
H 0.9438 1.4118 3.0095
H 2.6116 -0.2363 1.7145
H 0.7455 0.8286 -2.6660

Structure: CS(=O)(=O)CCCCS(C)(=O)=O

27
C14H12O
O -3.5025 2.3380 3.2921
C -0.7637 2.8918 1.0206
H -2.2454 3.8744 2.9619
H 0.7721 2.8376 -0.4806
H 1.2239 1.0372 -1.8740
C -2.5754 2.8507 2.7071
C 1.2364 -3.3495 -1.6585
C 0.6998 -2.1062 -1.9841
C 0.9853 -0.9835 -1.2124
H 2.9967 -2.4592 1.0919
C 2.0659 -3.4809 -0.5525
H 0.0534 -2.0082 -2.8470
H -0.5197 3.8934 1.3529
C -0.3498 1.0126 -0.4404
C -2.1245 0.9087 1.2018
H -2.9391 0.3872 1.6848
C 0.4165 0.3687 -1.5689
H 1.0035 -4.2116 -2.2676
C -0.0383 2.2982 -0.0082
H -0.2423 0.2587 -2.4328
H 2.4814 -4.4447 -0.2960
C 1.8165 -1.1267 -0.0998
C -1.8082 2.2024 1.6259
C 2.3549 -2.3640 0.2274
H -1.6331 -0.6837 -0.1419
C -1.3987 0.3223 0.1813
H 2.0342 -0.2636 0.5169

Structure: O=Cc1ccc(Cc2ccccc2)cc1

13
C3H7NOS
H 0.6191 -1.4981 -0.0255
C 0.1561 -0.7202 0.5785
O 0.6473 -0.1281 -1.9686
C 0.6862 0.6051 0.1195
H -1.7374 -1.7440 0.7854
H -1.6576 -0.6448 -0.5953
C -1.3650 -0.7804 0.4433
H -1.8361 -0.0007 1.0396
N 0.9316 0.9416 -1.0890
H 0.9129 0.2415 -2.8130
H 0.4494 -0.8774 1.6166
H 1.2588 2.7974 0.5337
S 0.9347 1.8082 1.3748

Structure: CC/C(S)=N\O